**Bond dissociation enthalpies (computed, gas phase, 298.15 K, some bonds left out, machine-learned potential, ±0.5 kcal/mol)**

COCNC(=O)CCl

| bond | radicals formed | bond dissociation enthalpy (kcal/mol) |
| --- | --- | --- |
| N-H | COC[N]C(=O)CCl + [H] | 111.2 |
| C-N | [CH2]OC + [NH]C(=O)CCl | 99.1 |
| C-N | COC[NH] + O=[C]CCl | 99.0 |
| C-H | [CH2]OCNC(=O)CCl + [H] | 96.9 |
| C-H | CO[CH]NC(=O)CCl + [H] | 94.5 |
| C-H | COCNC(=O)[CH]Cl + [H] | 93.0 |
| C-C | COCN[C]=O + [CH2]Cl | 85.3 |
| C-O | [CH3] + [O]CNC(=O)CCl | 84.7 |
| C-O | C[O] + [CH2]NC(=O)CCl | 82.4 |
| C-Cl | [CH2]C(=O)NCOC + [Cl] | 80.0 |

CC(=O)C(C)CCS

| bond | radicals formed | bond dissociation enthalpy (kcal/mol) |
| --- | --- | --- |
| C-H | [CH2]C(CCS)C(C)=O + [H] | 101.2 |
| C-H | CC(=O)C(C)[CH]CS + [H] | 98.3 |
| C-H | [CH2]C(=O)C(C)CCS + [H] | 96.2 |
| C-H | CC(=O)C(C)C[CH]S + [H] | 93.4 |
| C-H | C[C](CCS)C(C)=O + [H] | 88.7 |
| S-H | CC(=O)C(C)CC[S] + [H] | 86.8 |
| C-C | [CH2]C(C)C(C)=O + [CH2]S | 84.8 |
| C-C | [CH3] + CC([C]=O)CCS | 84.7 |
| C-C | C[C]=O + C[CH]CCS | 82.4 |
| C-C | CC(=O)[CH]CCS + [CH3] | 81.5 |
| C-C | C[CH]C(C)=O + [CH2]CS | 79.5 |
| C-S | [CH2]CC(C)C(C)=O + [SH] | 75.5 |

C#CC=CCC#CC

| bond | radicals formed | bond dissociation enthalpy (kcal/mol) |
| --- | --- | --- |
| C-C | [C]#C + [CH]=CCC#CC | 139.4 |
| C-H | [C]#CC=CCC#CC + [H] | 130.1 |
| C-C | [C]#CCC=CC#C + [CH3] | 125.9 |
| C-H | C#CC=[C]CC#CC + [H] | 111.1 |
| C-C | C#CC=C[CH2] + [C]#CC | 105.5 |
| C-H | C#C[C]=CCC#CC + [H] | 102.8 |
| C-C | [CH]=CC#C + [CH2]C#CC | 91.9 |
| C-H | C#CC=CCC#C[CH2] + [H] | 91.2 |
| C-H | C#CC=C[CH]C#CC + [H] | 75.3 |

C#CCC(O)C=CC=O

| bond | radicals formed | bond dissociation enthalpy (kcal/mol) |
| --- | --- | --- |
| C-H | [C]#CCC(O)C=CC=O + [H] | 133.4 |
| C-C | [C]#C + [CH2]C(O)C=CC=O | 126.8 |
| C-H | C#CCC(O)C=[C]C=O + [H] | 110.2 |
| C-H | C#CCC(O)[C]=CC=O + [H] | 109.5 |
| O-H | C#CCC([O])C=CC=O + [H] | 108.4 |
| C-C | C#CC[CH]O + [CH]=CC=O | 99.4 |
| C-C | [CH]=CC(O)CC#C + [CH]=O | 97.9 |
| C-H | C#C[CH]C(O)C=CC=O + [H] | 91.5 |
| C-H | C#CCC(O)C=C[C]=O + [H] | 90.3 |
| C-O | C#CC[CH]C=CC=O + [OH] | 80.2 |
| C-H | C#CC[C](O)C=CC=O + [H] | 67.7 |
| C-C | C#C[CH2] + O=CC=C[CH]O | 49.0 |

O=[N+]([O-])c1ncc[nH]1

| bond | radicals formed | bond dissociation enthalpy (kcal/mol) |
| --- | --- | --- |
| C-H | O=[N+]([O-])c1nc[c][nH]1 + [H] | 120.9 |
| C-H | O=[N+]([O-])c1n[c]c[nH]1 + [H] | 118.5 |
| N-H | O=[N+]([O-])C1=NC=C[N]1 + [H] | 101.6 |
| C-N | O=[N+][O-] + [c]1ncc[nH]1 | 73.7 |

SC1CCCC(Cl)N1

| bond | radicals formed | bond dissociation enthalpy (kcal/mol) |
| --- | --- | --- |
| N-H | SC1CCCC(Cl)[N]1 + [H] | 102.0 |
| C-H | SC1C[CH]CC(Cl)N1 + [H] | 99.7 |
| C-H | SC1[CH]CCC(Cl)N1 + [H] | 99.7 |
| C-H | SC1CCC[C](Cl)N1 + [H] | 95.3 |
| C-H | S[C]1CCCC(Cl)N1 + [H] | 90.5 |
| S-H | [S]C1CCCC(Cl)N1 + [H] | 88.2 |
| C-Cl | SC1CCC[CH]N1 + [Cl] | 83.3 |
| C-S | [SH] + ClC1CCC[CH]N1 | 70.4 |

C=CC=CC(=O)C#N

| bond | radicals formed | bond dissociation enthalpy (kcal/mol) |
| --- | --- | --- |
| C-C | [CH]=C + [CH]=CC(=O)C#N | 118.9 |
| C-H | C=CC=[C]C(=O)C#N + [H] | 114.4 |
| C-H | [CH]=CC=CC(=O)C#N + [H] | 112.4 |
| C-C | C=CC=C[C]=O + [C]#N | 106.9 |
| C-H | C=C[C]=CC(=O)C#N + [H] | 103.3 |
| C-C | [CH]=CC=C + N#C[C]=O | 103.1 |
| C-H | C=[C]C=CC(=O)C#N + [H] | 97.9 |

CSCCC(CN)CS

| bond | radicals formed | bond dissociation enthalpy (kcal/mol) |
| --- | --- | --- |
| N-H | CSCCC(C[NH])CS + [H] | 100.1 |
| C-H | CSC[CH]C(CN)CS + [H] | 97.5 |
| C-H | CSCC[C](CN)CS + [H] | 96.2 |
| C-H | CSCCC([CH]S)CN + [H] | 94.0 |
| C-H | [CH2]SCCC(CN)CS + [H] | 93.3 |
| C-H | CSCCC([CH]N)CS + [H] | 92.5 |
| C-H | CS[CH]CC(CN)CS + [H] | 91.8 |
| C-N | [CH2]C(CS)CCSC + [NH2] | 85.8 |
| C-C | [CH2]CSC + NC[CH]CS | 85.7 |
| S-H | CSCCC(CN)C[S] + [H] | 85.7 |
| C-C | CSCC[CH]CN + [CH2]S | 82.4 |
| C-C | [CH2]SC + [CH2]C(CN)CS | 80.9 |
| C-C | CSCC[CH]CS + [CH2]N | 78.9 |
| C-S | [CH2]C(CN)CCSC + [SH] | 75.3 |
| C-S | [CH3] + NCC(CS)CC[S] | 73.4 |
| C-S | C[S] + [CH2]CC(CN)CS | 71.9 |